Computed electron affinities of radicals (gas phase, 298.15 K, ±2 kJ/mol):

| radical | anion | electron affinity (kJ/mol) |
| --- | --- | --- |
| NC[C](O)C(=O)OCCO | NC[C-](O)C(=O)OCCO | 174 |
| NCC([O])C(=O)OCCO | NCC([O-])C(=O)OCCO | 256 |
| NCC(O)C(=O)OCC[O] | NCC(O)C(=O)OCC[O-] | 267 |
| NC[C](O)C(=O)OCCl | NC[C-](O)C(=O)OCCl | 176 |
| NCC([O])C(=O)OCCl | NCC([O-])C(=O)OCCl | 262 |
| NC[C](O)C(=O)OCF | NC[C-](O)C(=O)OCF | 165 |
| NCC([O])C(=O)OCF | NCC([O-])C(=O)OCF | 260 |
| NC[C](O)C(=O)OCO | NC[C-](O)C(=O)OCO | 171 |
| NCC([O])C(=O)OCO | NCC([O-])C(=O)OCO | 262 |
| [NH]CCOC(=O)C(O)Br | [NH-]CCOC(=O)C(O)Br | 128 |
| NCCOC(=O)[C](O)Br | NCCOC(=O)[C-](O)Br | 175 |
| [NH]CCOC(=O)C(O)Cl | [NH-]CCOC(=O)C(O)Cl | 128 |
| NCCOC(=O)[C](O)Cl | NCCOC(=O)[C-](O)Cl | 159 |